Calculated positions (Å) and forces (kcal/mol/Å, ±0.2), distorted molecules. Atoms in the order of the SMILES, hydrogens last

CC(=O)N[C@H]1C[C@@H]1c1ccc(C(F)(F)F)cc1:

Energy above the relaxed shape: 13.7 kcal/mol

atom x y z Fx Fy Fz
C1 -4.293 2.289 -0.171 54.4 51.0 -16.6
C2 -2.964 1.540 -0.022 -16.5 32.9 16.4
O3 -2.033 2.015 0.613 -2.4 -5.4 -5.4
N4 -2.929 0.337 -0.605 -16.0 -8.7 -14.0
C5 -1.802 -0.500 -0.443 -15.7 -17.7 30.7
C6 -1.393 -1.362 -1.577 27.9 -12.5 0.0
C7 -0.569 -0.127 -1.140 36.3 -50.4 14.5
C8 0.765 -0.369 -0.420 -27.6 46.6 1.2
C9 1.091 0.544 0.608 -60.9 2.2 -2.3
C10 2.233 0.379 1.310 57.8 4.7 24.3
C11 3.187 -0.570 0.937 -35.6 -41.4 -51.3
C12 4.432 -0.798 1.676 17.8 9.0 8.1
F13 4.798 0.328 2.301 7.4 -1.8 5.8
F14 5.454 -1.147 0.858 -10.4 -1.0 11.2
F15 4.320 -1.756 2.619 3.6 4.5 -8.5
C16 2.893 -1.463 -0.157 4.9 46.0 50.3
C17 1.681 -1.320 -0.792 0.1 -7.3 -6.2
H18 -4.051 3.386 -0.372 -3.4 -33.8 2.8
H19 -4.907 1.952 -0.954 -18.0 -14.6 -21.9
H20 -4.812 2.319 0.733 -19.2 -7.2 35.5
H21 -3.800 -0.012 -0.984 10.4 -1.8 1.8
H22 -1.725 -0.942 0.564 4.4 7.2 -11.7
H23 -0.961 -2.377 -1.346 -14.3 30.6 -6.9
H24 -1.921 -1.259 -2.510 -2.7 -2.8 -1.4
H25 -0.615 0.725 -1.757 -1.5 18.1 -13.5
H26 0.310 1.279 0.955 22.5 -17.2 -14.8
H27 2.528 1.025 2.134 -10.0 0.5 -2.6
H28 3.621 -2.185 -0.414 9.6 -14.7 -9.7
H29 1.430 -1.949 -1.604 -3.0 -14.9 -15.8

Bond to hydrogen, length, relaxed length, force on H away from its neighbour:
C1–H18 1.141 1.086 -33.7
C1–H19 1.051 1.087 31.5
C1–H20 1.043 1.089 40.1
N4–H21 1.012 1.003 -9.0
C5–H22 1.102 1.083 -13.3
C6–H23 1.127 1.079 -34.5
C6–H24 1.077 1.080 2.3
C7–H25 1.053 1.083 22.6
C9–H26 1.127 1.082 -31.4
C10–H27 1.088 1.079 -4.4
C16–H28 1.057 1.081 19.0
C17–H29 1.057 1.082 21.7

O=C(CO)Cc1ccc(C(F)(F)F)cc1:

Energy above the relaxed shape: 120.8 kcal/mol

atom x y z Fx Fy Fz
O1 -2.104 -1.095 2.072 -24.2 43.0 4.1
C2 -2.156 0.074 1.623 -71.1 -166.6 -56.0
C3 -3.227 0.380 0.541 -93.3 -30.1 166.0
O4 -4.250 -0.794 0.511 0.1 173.9 -115.9
C5 -1.007 0.792 1.634 122.9 163.2 92.0
C6 0.141 0.443 0.739 -1.3 64.6 -101.5
C7 0.801 -0.757 0.766 -47.4 -39.0 76.0
C8 1.690 -1.120 -0.210 20.3 -35.4 44.4
C9 2.064 -0.238 -1.178 109.1 -201.7 -4.0
C10 3.121 -0.866 -2.146 -142.5 184.1 -131.8
F11 3.767 0.150 -2.804 19.1 30.0 23.6
F12 2.499 -1.355 -3.272 -27.2 -31.4 17.3
F13 3.940 -1.633 -1.794 123.0 -137.9 90.2
C14 1.507 0.883 -1.277 -92.2 224.9 -69.9
C15 0.484 1.390 -0.495 8.3 -138.2 121.5
H16 -3.682 1.381 0.973 -3.3 -44.9 -14.7
H17 -2.832 0.749 -0.289 39.7 7.0 -97.9
H18 -3.968 -1.383 1.091 58.9 -92.1 98.9
H19 -0.556 0.911 2.758 -24.4 -21.0 -52.3
H20 -1.264 1.897 1.532 8.7 -23.2 -13.0
H21 0.485 -1.478 1.685 22.8 35.4 -56.6
H22 2.207 -2.068 -0.022 -4.0 7.4 -14.1
H23 1.669 1.596 -2.113 16.4 -19.2 7.9
H24 0.061 2.323 -0.455 -18.3 47.4 -14.2

Bond to hydrogen, length, relaxed length, force on H away from its neighbour:
C3–H16 1.181 1.095 -42.1
C3–H17 0.990 1.097 100.5
O4–H18 0.873 0.967 146.8
C5–H19 1.217 1.088 -59.4
C5–H20 1.139 1.090 -23.3
C7–H21 1.210 1.081 -70.0
C8–H22 1.096 1.080 -10.7
C14–H23 1.111 1.080 -15.9
C15–H24 1.025 1.082 50.1